Conformers of NC(=O)c1cc(C(N)=O)[nH]n1, calculated (gas phase, atoms numbered as in the SMILES, hydrogens last, ±0.1 kcal/mol)

conformer: shape | energy above the lowest (kcal/mol)
1: H12-N1-C2-O3 0°; N1-C2-C4-C5 -180°; C5-C6-C7-N8 0°; C6-C7-N8-H15 -1° | 0.00
2: H12-N1-C2-O3 178°; N1-C2-C4-C5 -179°; C5-C6-C7-N8 158°; C6-C7-N8-H15 -33° | 5.37
3: H12-N1-C2-O3 157°; N1-C2-C4-C5 -23°; C5-C6-C7-N8 -1°; C6-C7-N8-H15 -174° | 6.95